## Reaction enthalpies from bond strengths, computed (gas phase, 298.15 K, bond dissociation enthalpies in kcal/mol, machine-learned potential, ±0.5 kcal/mol)

CC#CCC(=O)C(=O)CCCO + water, O → ethylene glycol, OCCO + CC#CCC(=O)C(C)=O: ΔH 11.8 kcal/mol
  broken: C-C in CC#CCC(=O)C(=O)CCCO 84.0, O-H in water, O 118.6
  formed: C-O in ethylene glycol, OCCO 95.7, C-H in CC#CCC(=O)C(C)=O 95.1

CC(=O)C(=O)CBr + hydrogen, [H][H] → methane, C + O=CC(=O)CBr: ΔH -3.7 kcal/mol
  broken: C-C in CC(=O)C(=O)CBr 83.8, H-H in hydrogen, [H][H] 104.1
  formed: C-H in methane, C 104.7, C-H in O=CC(=O)CBr 86.9

CC(=O)C(=O)CC(C)C + bromine, BrBr → CC(C)CBr + CC(=O)C(=O)Br: ΔH -6.9 kcal/mol
  broken: C-C in CC(=O)C(=O)CC(C)C 84.4, Br-Br in bromine, BrBr 46.0
  formed: C-Br in CC(C)CBr 71.8, C-Br in CC(=O)C(=O)Br 65.5